**Computed reaction thermochemistry (isolated molecules, 298.15 K, from a machine-learned potential, ±0.8 kcal/mol)**

| reaction | ΔH (kcal/mol) |
| --- | --- |
| CS(=O)(=O)c1cccnc1C(=O)O + nitric acid (O[N+](=O)[O-]) ⇌ CS(=O)(=O)c1ccc([N+](=O)[O-])nc1C(=O)O + water (O) | -25.0 |
| CS(=O)(=O)c1cccnc1C=O + hydrogen ([H][H]) ⇌ CS(=O)(=O)c1cccnc1CO | -21.1 |
| CS(=O)(=O)c1cccnc1F + nitric acid (O[N+](=O)[O-]) ⇌ CS(=O)(=O)c1cc([N+](=O)[O-])cnc1F + water (O) | -25.0 |
| CS(=O)(=O)c1cccnc1S + nitric acid (O[N+](=O)[O-]) ⇌ CS(=O)(=O)c1cc([N+](=O)[O-])cnc1S + water (O) | -26.3 |
| CS(=O)(=O)c1ncccc1-c1ccccc1 + nitric acid (O[N+](=O)[O-]) ⇌ CS(=O)(=O)c1nccc([N+](=O)[O-])c1-c1ccccc1 + water (O) | -22.6 |
| CS(=O)(=O)c1ncccc1Br + nitric acid (O[N+](=O)[O-]) ⇌ CS(=O)(=O)c1nccc([N+](=O)[O-])c1Br + water (O) | -19.7 |